Electron affinities of radicals (computed, isolated molecules, 298.15 K, ±0.5 kcal/mol)

radical,anion,electron affinity (kcal/mol)
[C]#Cc1cncc(O)n1,[C-]#Cc1cncc(O)n1,84.6
C#Cc1cncc([O])n1,C#Cc1cncc([O-])n1,74.8